**Bond lengths and angles (computed, gas phase, atoms numbered as in the SMILES, hydrogens last)**

CC/C=N\CCN

bond	length (Å)
C1-C2	1.521
C2-C3	1.506
C3=N4	1.271
N4-C5	1.458
C5-C6	1.521
C6-N7	1.456
C1-H8	1.088
C1-H9	1.090
C1-H10	1.090
C2-H11	1.093
C2-H12	1.093
C3-H13	1.090
C5-H14	1.096
C5-H15	1.096
C6-H16	1.090
C6-H17	1.091
N7-H18	1.012
N7-H19	1.013

angle	value (degrees)
C1-C2-C3	112.3
C2-C3-N4	127.0
C3-N4-C5	117.8
N4-C5-C6	109.4
C5-C6-N7	114.5

CC/C=N/CCc1ccccc1

bond	length (Å)
C1-C2	1.518
C2-C3	1.496
C3=N4	1.268
N4-C5	1.450
C5-C6	1.533
C6-C7	1.503
C7:C8	1.395
C8:C9	1.391
C9:C10	1.391
C10:C11	1.391
C11:C12	1.390
C12:C7	1.395
C1-H13	1.088
C1-H14	1.088
C1-H15	1.089
C2-H16	1.094
C2-H17	1.094
C3-H18	1.098
C5-H19	1.098
C5-H20	1.090
C6-H21	1.090
C6-H22	1.091
C8-H23	1.082
C9-H24	1.081
C10-H25	1.081
C11-H26	1.081
C12-H27	1.083

angle	value (degrees)
C1-C2-C3	114.2
C2-C3-N4	122.7
C3-N4-C5	116.8
N4-C5-C6	109.8
C5-C6-C7	111.6
C6-C7-C8	121.0
C6-C7-C12	120.4
C8-C7-C12	118.5
C7-C8-C9	120.8
C8-C9-C10	120.2
C9-C10-C11	119.6
C10-C11-C12	120.0
C11-C12-C7	120.9

CC/C=N/CSC

bond	length (Å)
C1-C2	1.518
C2-C3	1.496
C3=N4	1.269
N4-C5	1.448
C5-S6	1.803
S6-C7	1.801
C1-H8	1.088
C1-H9	1.088
C1-H10	1.088
C2-H11	1.094
C2-H12	1.094
C3-H13	1.098
C5-H14	1.090
C5-H15	1.096
C7-H16	1.088
C7-H17	1.086
C7-H18	1.087

angle	value (degrees)
C1-C2-C3	114.1
C2-C3-N4	122.5
C3-N4-C5	116.7
N4-C5-S6	111.6
C5-S6-C7	98.8

CCC/C=N/CC(C)(C)C

bond	length (Å)
C1-C2	1.522
C2-C3	1.519
C3-C4	1.496
C4=N5	1.267
N5-C6	1.450
C6-C7	1.533
C7-C8	1.526
C7-C9	1.526
C7-C10	1.526
C1-H11	1.089
C1-H12	1.091
C1-H13	1.091
C2-H14	1.091
C2-H15	1.090
C3-H16	1.095
C3-H17	1.095
C4-H18	1.099
C6-H19	1.093
C6-H20	1.100
C8-H21	1.091
C8-H22	1.091
C8-H23	1.091
C9-H24	1.092
C9-H25	1.091
C9-H26	1.090
C10-H27	1.091
C10-H28	1.091
C10-H29	1.088

angle	value (degrees)
C1-C2-C3	111.6
C2-C3-C4	114.9
C3-C4-N5	122.8
C4-N5-C6	117.2
N5-C6-C7	112.1
C6-C7-C8	107.8
C6-C7-C9	109.8
C6-C7-C10	110.0
C8-C7-C9	109.6
C8-C7-C10	109.7
C9-C7-C10	109.9

CCC/C=N\CC(C)(C)C

bond	length (Å)
C1-C2	1.521
C2-C3	1.522
C3-C4	1.505
C4=N5	1.271
N5-C6	1.456
C6-C7	1.529
C7-C8	1.525
C7-C9	1.525
C7-C10	1.525
C1-H11	1.090
C1-H12	1.090
C1-H13	1.089
C2-H14	1.092
C2-H15	1.092
C3-H16	1.095
C3-H17	1.095
C4-H18	1.090
C6-H19	1.097
C6-H20	1.097
C8-H21	1.092
C8-H22	1.092
C8-H23	1.090
C9-H24	1.089
C9-H25	1.092
C9-H26	1.091
C10-H27	1.091
C10-H28	1.092
C10-H29	1.089

angle	value (degrees)
C1-C2-C3	112.3
C2-C3-C4	112.8
C3-C4-N5	127.1
C4-N5-C6	117.5
N5-C6-C7	111.8
C6-C7-C8	108.1
C6-C7-C9	109.6
C6-C7-C10	109.7
C8-C7-C9	109.8
C8-C7-C10	109.8
C9-C7-C10	109.8

CCC/C=N/CC(C)=O

bond	length (Å)
C1-C2	1.521
C2-C3	1.519
C3-C4	1.496
C4=N5	1.269
N5-C6	1.448
C6-C7	1.522
C7-C8	1.502
C7=O9	1.211
C1-H10	1.090
C1-H11	1.089
C1-H12	1.090
C2-H13	1.090
C2-H14	1.090
C3-H15	1.095
C3-H16	1.095
C4-H17	1.097
C6-H18	1.094
C6-H19	1.094
C8-H20	1.089
C8-H21	1.090
C8-H22	1.085

angle	value (degrees)
C1-C2-C3	111.6
C2-C3-C4	114.9
C3-C4-N5	122.6
C4-N5-C6	116.8
N5-C6-C7	112.2
C6-C7-C8	117.5
C6-C7-O9	119.8
C8-C7-O9	122.7